# Calculated geometry and vibrations (isolated molecules, Å, at the energy minimum)

## NNc1nccc(S[C@@H]2CCC[C@H]3CNC[C@@H]32)n1, C12H19N5S

Frequencies (harmonic, cm-1): 26, 34, 46, 69, 105, 113, 148, 166, 176, 185, 214, 232, 245, 302, 331, 352, 370, 420, 444, 446, 505, 517, 523, 553, 612, 637, 664, 680, 724, 755, 757, 801, 814, 831, 857, 874, 898, 906, 934, 959, 980, 992, 1001, 1008, 1021, 1066, 1074, 1090, 1097, 1111, 1122, 1126, 1150, 1178, 1184, 1208, 1222, 1239, 1249, 1255, 1259, 1288, 1305, 1320, 1327, 1336, 1346, 1360, 1363, 1367, 1375, 1388, 1399, 1402, 1415, 1452, 1476, 1488, 1492, 1502, 1518, 1533, 1533, 1594, 1620, 1713, 2984, 2996, 3011, 3015, 3018, 3032, 3035, 3071, 3076, 3084, 3092, 3093, 3096, 3178, 3220, 3471, 3547, 3572, 3647
Zero-point energy: 831 kJ/mol
Entropy at 298.15 K (vibrations below 60 cm^-1 counted as 60): 548.6 J/(mol K)
Rotational constants (GHz): 0.843, 0.188, 0.181

37
NNc1nccc(S[C@@H]2CCC[C@H]3CNC[C@@H]32)n1 C12H19N5S
H 3.574 -0.422 0.166
C 1.009 -2.393 1.346
H -1.658 -0.326 -3.553
C -1.183 2.989 -1.889
C 0.624 -3.360 2.456
N -0.828 -3.178 2.654
H 3.119 -2.747 0.997
N -1.533 5.373 -1.721
H 1.856 0.835 1.398
H 2.349 -1.236 -0.787
C -1.237 -1.913 2.000
C 1.583 0.337 0.461
H -0.988 5.698 -2.510
H 0.463 -0.762 2.580
C -1.888 1.812 -3.674
S -0.533 -0.752 -0.973
N -1.731 3.015 -3.100
C 0.080 -1.225 1.662
H -1.847 -1.311 2.673
H -1.816 -2.096 1.093
C -0.975 0.736 -1.783
C -1.523 0.630 -3.072
H -2.332 1.814 -4.661
H 2.762 -1.540 2.226
H 0.705 -2.828 0.385
H -1.329 -3.951 2.245
H -0.812 4.131 -0.273
H -2.450 5.153 -2.096
C 0.131 -0.130 0.606
H 1.648 1.084 -0.329
N -0.948 4.181 -1.267
H 1.158 -3.094 3.373
H 0.854 -4.400 2.229
N -0.803 1.903 -1.186
H -0.505 0.712 0.874
C 2.556 -0.813 0.199
C 2.449 -1.923 1.249

## NNc1nccc(S[C@@H]2CCC[C@H]3CNC[C@H]32)n1, C12H19N5S

Frequencies (harmonic, cm-1): 30, 39, 58, 91, 103, 152, 161, 177, 203, 212, 232, 263, 285, 344, 349, 370, 380, 418, 444, 463, 466, 498, 533, 580, 631, 661, 676, 710, 717, 790, 800, 813, 828, 851, 880, 888, 898, 918, 938, 945, 965, 981, 1002, 1003, 1016, 1025, 1062, 1083, 1095, 1104, 1117, 1124, 1140, 1172, 1187, 1209, 1222, 1231, 1238, 1248, 1266, 1279, 1291, 1318, 1325, 1330, 1346, 1350, 1358, 1371, 1376, 1381, 1400, 1406, 1430, 1460, 1474, 1490, 1494, 1503, 1505, 1521, 1538, 1602, 1612, 1711, 3019, 3020, 3027, 3036, 3040, 3042, 3056, 3066, 3072, 3082, 3085, 3092, 3120, 3174, 3220, 3470, 3519, 3562, 3653
Zero-point energy: 834 kJ/mol
Entropy at 298.15 K (vibrations below 60 cm^-1 counted as 60): 534.2 J/(mol K)
Rotational constants (GHz): 0.651, 0.283, 0.227

37
NNc1nccc(S[C@@H]2CCC[C@H]3CNC[C@H]32)n1 C12H19N5S
H -0.856 -0.990 1.530
C 2.929 1.667 0.997
H -4.621 -0.005 -1.502
C 1.678 1.188 1.725
N -3.301 1.293 -0.646
H 2.566 -0.281 -1.844
H -2.542 1.750 -1.134
H 3.081 2.733 1.184
H 0.462 0.182 -0.643
S 0.789 -2.139 -0.609
H 3.797 1.152 1.417
H -3.276 -4.052 -2.362
H -0.200 -0.232 2.986
N -1.600 -0.925 -0.984
H -1.004 0.983 0.494
H 1.823 -0.995 1.823
N -3.642 0.127 -1.329
C -2.880 -0.999 -1.386
C -0.895 -2.053 -1.095
C 1.207 -0.226 1.350
H 2.114 2.004 -0.978
H 3.360 -0.708 -0.333
C 2.884 1.390 -0.501
C -0.219 -0.187 1.896
C -2.777 -3.175 -1.968
C 1.226 -0.435 -0.167
C 2.580 -0.079 -0.773
N -0.745 1.115 1.464
H 3.834 1.669 -0.959
H 0.283 2.755 2.325
H 1.891 1.178 2.796
N -3.517 -2.074 -1.872
H 0.457 2.619 0.581
H -0.864 -4.136 -1.687
C -1.447 -3.233 -1.596
H -2.983 1.079 0.293
C 0.406 2.044 1.508

## Nc1nnc(Cc2cnnc3cnccc23)[nH]1, C10H9N7

Frequencies (harmonic, cm-1): 23, 44, 52, 124, 168, 177, 217, 237, 261, 296, 365, 412, 422, 438, 469, 486, 512, 532, 558, 625, 659, 678, 688, 722, 755, 778, 809, 827, 832, 856, 908, 937, 948, 964, 1006, 1026, 1032, 1044, 1067, 1083, 1116, 1155, 1160, 1204, 1227, 1245, 1281, 1295, 1318, 1356, 1398, 1425, 1443, 1462, 1482, 1510, 1530, 1568, 1586, 1616, 1626, 1651, 1669, 3052, 3108, 3180, 3181, 3191, 3206, 3542, 3638, 3661
Zero-point energy: 515 kJ/mol
Entropy at 298.15 K (vibrations below 60 cm^-1 counted as 60): 478.3 J/(mol K)
Rotational constants (GHz): 0.813, 0.331, 0.284

26
Nc1nnc(Cc2cnnc3cnccc23)[nH]1 C10H9N7
H 1.027 -0.330 3.161
H -0.427 -3.899 -1.685
C -0.494 1.256 0.610
C -1.563 2.394 -1.201
H -1.574 2.768 -2.215
C 1.002 -2.484 -1.677
H 2.308 1.078 0.169
C 0.287 0.199 2.575
N 1.962 -0.547 -1.772
C 1.832 0.195 0.595
N -0.869 0.456 3.249
N 1.010 -1.977 -0.412
N 1.558 -1.653 -2.513
N -1.829 1.095 2.652
H -3.623 2.379 1.339
C 1.628 -0.758 -0.532
C -0.464 1.729 -0.723
H 2.518 -0.227 1.331
H 0.394 1.559 -1.358
N -2.697 2.634 -0.482
H 0.701 -2.431 0.428
N 0.530 -3.753 -1.970
H 0.629 -3.933 -2.958
C -1.657 1.498 1.362
C -2.731 2.199 0.752
C 0.540 0.556 1.274

## CC(C)(C)c1ccncc1C1CC1, C12H17N

Frequencies (harmonic, cm-1): 45, 66, 96, 141, 180, 210, 232, 270, 290, 303, 337, 354, 370, 387, 409, 502, 518, 534, 590, 606, 704, 771, 782, 803, 837, 852, 862, 917, 937, 948, 951, 953, 961, 994, 1044, 1052, 1059, 1067, 1088, 1121, 1124, 1138, 1192, 1206, 1214, 1237, 1243, 1252, 1268, 1301, 1342, 1396, 1402, 1407, 1432, 1442, 1474, 1488, 1492, 1498, 1505, 1512, 1517, 1531, 1533, 1587, 1635, 3033, 3036, 3040, 3101, 3106, 3113, 3116, 3138, 3140, 3159, 3170, 3173, 3188, 3195, 3230, 3231, 3251
Zero-point energy: 693 kJ/mol
Entropy at 298.15 K (vibrations below 60 cm^-1 counted as 60): 459.1 J/(mol K)
Rotational constants (GHz): 0.963, 0.807, 0.505

30
CC(C)(C)c1ccncc1C1CC1 C12H17N
C -1.064 0.019 2.297
H -1.932 -0.290 -0.875
H -2.014 -0.369 2.634
N -0.313 0.573 3.251
C 0.956 0.583 -0.935
C 2.371 1.158 -1.043
C -0.733 -0.082 0.943
C -2.782 -1.685 0.565
H 2.665 1.168 -2.092
C 0.847 1.083 2.851
C 0.993 -0.799 -1.598
C 0.485 0.505 0.522
C -1.595 -2.306 -0.104
H 3.097 0.554 -0.498
H 0.006 -1.231 -1.720
H -3.716 -1.666 0.024
H -0.998 1.188 -1.737
H -1.717 -2.734 -1.089
H -0.880 -2.809 0.530
H 2.426 2.183 -0.677
C 1.263 1.081 1.527
C -1.678 -0.805 0.039
H 1.447 -0.710 -2.586
H 2.212 1.539 1.297
H 1.471 1.526 3.616
C 0.035 1.526 -1.721
H 0.055 2.525 -1.285
H 1.596 -1.492 -1.010
H -2.885 -1.831 1.627
H 0.380 1.598 -2.754

## C#C[C@@H](CCC)CCC(C)=O, C10H16O

Frequencies (harmonic, cm-1): 36, 42, 65, 87, 110, 137, 145, 190, 241, 260, 280, 295, 336, 432, 465, 494, 510, 533, 618, 637, 647, 730, 762, 802, 859, 887, 893, 957, 976, 1005, 1014, 1064, 1090, 1120, 1133, 1160, 1197, 1223, 1238, 1281, 1295, 1342, 1349, 1382, 1383, 1388, 1400, 1412, 1425, 1456, 1474, 1480, 1486, 1491, 1504, 1513, 1524, 1770, 2164, 3029, 3030, 3033, 3040, 3044, 3048, 3062, 3070, 3073, 3084, 3107, 3112, 3115, 3118, 3164, 3462
Zero-point energy: 621 kJ/mol
Entropy at 298.15 K (vibrations below 60 cm^-1 counted as 60): 478.8 J/(mol K)
Rotational constants (GHz): 1.275, 0.759, 0.547

27
C#C[C@@H](CCC)CCC(C)=O C10H16O
H -2.122 -1.173 2.953
C -1.083 3.078 -0.554
H 3.758 -0.193 -2.176
O 2.040 -0.888 -0.472
H -2.624 0.357 1.088
H 2.556 -0.264 -3.493
H 0.745 -1.315 1.876
H 2.735 1.211 -2.560
C -1.401 -1.077 2.139
C -0.697 -0.406 -0.786
H -1.642 -1.871 1.429
C 0.288 -0.127 -1.907
C -0.861 1.968 -0.137
H -1.519 1.066 2.249
H 0.182 0.894 -2.282
C -0.619 0.611 0.360
C 0.008 -1.285 2.678
C 2.771 0.123 -2.497
H 0.079 -2.223 3.227
H 0.286 -0.479 3.359
H -0.498 -1.399 -0.383
C 1.733 -0.351 -1.514
H 0.393 0.582 0.767
H -1.276 4.062 -0.905
C -1.610 0.288 1.488
H 0.093 -0.782 -2.762
H -1.713 -0.405 -1.185

## CC(=O)OC[C@@H](CO)CC(=O)O, C7H12O5

Frequencies (harmonic, cm-1): 36, 42, 49, 67, 81, 118, 140, 185, 206, 236, 272, 293, 424, 437, 473, 549, 580, 606, 617, 639, 658, 762, 847, 887, 916, 933, 966, 1002, 1018, 1073, 1074, 1088, 1131, 1152, 1176, 1238, 1261, 1269, 1285, 1291, 1361, 1374, 1401, 1412, 1417, 1432, 1436, 1481, 1489, 1493, 1517, 1518, 1796, 1804, 3035, 3051, 3059, 3067, 3076, 3112, 3114, 3136, 3141, 3182, 3760, 3776
Zero-point energy: 517 kJ/mol
Entropy at 298.15 K (vibrations below 60 cm^-1 counted as 60): 486.7 J/(mol K)
Rotational constants (GHz): 2.100, 0.391, 0.367

24
CC(=O)OC[C@@H](CO)CC(=O)O C7H12O5
H 0.005 -1.452 -0.154
H 2.067 -2.725 -3.240
C 0.348 0.405 0.832
H -2.460 1.255 4.191
H 2.090 0.550 -1.122
H -3.153 1.073 2.561
O 2.108 -2.405 -2.329
H -1.648 0.305 -0.905
H 0.309 1.106 -2.720
O 1.480 -0.544 -3.396
H -0.914 -0.635 -2.201
C 1.762 -1.107 -2.365
O -0.919 0.256 1.488
H -2.570 -0.346 3.417
C 0.307 -0.438 -0.427
H 0.508 1.455 0.588
C 1.731 -0.471 -1.007
C -0.714 0.110 -1.427
H 2.393 -1.010 -0.333
H 1.140 0.082 1.508
C -2.394 0.715 3.254
C -1.034 0.917 2.657
O -0.297 1.331 -2.006
O -0.145 1.571 3.136